## Calculated geometry of C[Si@@](CC(F)F)(CS(C)(=O)=O)n1nnc(Br)n1, C6H11BrF2N4O2SSi (gas phase, Å, at the energy minimum)

28
C6H11BrF2N4O2SSi
C -1.4290 -0.2865 -1.3857
H 1.5814 -0.0461 -0.3875
N -1.7377 -2.4789 1.0814
O 1.1407 2.9544 1.2600
H -2.0208 1.9784 0.9449
H 2.6812 3.5291 -1.0603
H -2.8586 0.5016 1.4686
H 3.4545 2.1968 -0.1550
C -0.5040 -0.9662 -2.3566
S 1.1078 2.2295 0.0246
N 0.4020 -2.2250 1.6144
N -1.3589 -3.6020 1.6332
H -1.4730 1.1141 2.3829
C -1.8876 0.9901 1.3828
Si -0.7605 -0.0216 0.3375
H 1.5059 0.3197 1.3527
C 1.0422 0.5015 0.3855
F 0.5751 -0.1729 -2.6272
H -1.7117 0.6827 -1.7980
H -0.9632 -1.2223 -3.3091
C -0.0582 -3.4180 1.9453
H -2.3334 -0.8931 -1.2948
Br 0.9815 -4.7136 2.7553
O 0.0443 2.4902 -0.9132
C 2.6379 2.4700 -0.8173
N -0.6859 -1.6660 1.0755
H 2.6352 1.8699 -1.7232
F -0.0072 -2.1156 -1.8165

Rotational constants (GHz): 0.506, 0.154, 0.144